**Reaction enthalpies from bond strengths, computed (gas phase, 298.15 K, bond dissociation enthalpies in kJ/mol, machine-learned potential, ±3 kJ/mol)**

CS(=O)(=O)C1C(=O)NC(=O)C1Cc1ccccc1 + hydrogen ([H][H]) -> CC1C(=O)NC(=O)C1S(C)(=O)=O + benzene (c1ccccc1); broken C-C in CS(=O)(=O)C1C(=O)NC(=O)C1Cc1ccccc1 443.3, H-H in hydrogen ([H][H]) 435.4; formed C-H in CC1C(=O)NC(=O)C1S(C)(=O)=O 429.8, C-H in benzene (c1ccccc1) 471.0; ΔH 878.7 - 900.8 = -22.1 kJ/mol